# Calculated heats of reaction (isolated molecules, 298.15 K, from a machine-learned potential, ±2 kJ/mol)

reaction: type; heat of reaction (kJ/mol); ΔG (kJ/mol)
- COC(=O)c1cscn1 + water (O) -> methanol (CO) + O=C(O)c1cscn1: hydrolysis of the C(=O)-O bond; 15.0; 11.4
- COC(=O)c1cscn1 + chlorine (ClCl) -> O=C(OCCl)c1cscn1 + hydrogen chloride (Cl): chlorination of a saturated carbon; -116.8; -113.6
- COC(=O)c1cscn1 + nitric acid (O[N+](=O)[O-]) -> COC(=O)c1ncsc1[N+](=O)[O-] + water (O): nitration of the aromatic ring with nitric acid; -73.4; -68.1
- COC(=O)c1cscn1 + chlorine (ClCl) -> COC(=O)c1csc(Cl)n1 + hydrogen chloride (Cl): chlorination of the aromatic ring; -110.8; -108.8
- CSC=CS + hydrogen chloride (Cl) -> CSCC(S)Cl: addition of hydrogen chloride to the C=C bond; -40.3; 4.5
- CSC=CS + water (O) -> CSCC(O)S: addition of water to the C=C bond; -38.3; 9.9
- CSC=CS + hydrogen bromide (Br) -> CSC(Br)CS: addition of hydrogen bromide to the C=C bond; -59.6; -13.6
- CSC=CS + hydrogen peroxide (OO) -> CS(=O)C=CS + water (O): oxidation of the sulfur atom with hydrogen peroxide; -208.5; -202.9